Calculated positions (Å) and forces (eV/Å, ±0.009), one bond to hydrogen stretched or pressed. Atoms in the order of the SMILES, hydrogens last

molecule,bond,relaxed length (Å),length (Å),"force on H, away from its neighbour (eV/Å)",energy above the relaxed shape (eV)
CS(=O)(=O)[C@@H](Cc1ccc(Cl)cc1)N=O,C9–H23,1.080,1.297,-4.247,0.564
CS(=O)(=O)C[C@@H](O)[C@H](O)c1ccco1,C8–H22,1.097,1.010,3.539,0.142

**CS(=O)(=O)[C@@H](Cc1ccc(Cl)cc1)N=O**

atom x y z Fx Fy Fz
C1 1.049 -3.749 0.873 0.004 0.029 -0.024
S2 0.914 -2.202 1.709 -0.063 -0.032 0.045
O3 2.214 -1.804 2.153 0.021 0.011 -0.005
O4 -0.180 -2.278 2.631 0.033 0.007 -0.024
C5 0.379 -1.065 0.416 0.019 0.008 -0.021
C6 0.370 0.349 0.993 -0.022 0.013 0.003
C7 -0.264 1.317 0.030 0.031 0.023 -0.044
C8 -1.645 1.506 0.029 -0.207 -0.018 0.066
C9 -2.248 2.371 -0.874 -3.790 0.527 0.015
C10 -1.455 3.054 -1.787 -0.266 0.081 -0.051
Cl11 -2.195 4.140 -2.912 0.027 -0.006 -0.002
C12 -0.078 2.881 -1.808 -0.002 -0.011 0.012
C13 0.510 2.011 -0.899 0.025 -0.024 0.037
N14 1.359 -1.126 -0.705 -0.024 -0.014 -0.044
O15 0.887 -1.601 -1.711 0.018 0.021 0.050
H16 0.097 -3.989 0.408 -0.002 -0.002 -0.005
H17 1.852 -3.694 0.144 -0.004 -0.006 0.003
H18 1.287 -4.474 1.647 0.009 -0.020 0.021
H19 -0.601 -1.399 0.072 -0.012 -0.006 -0.004
H20 -0.183 0.326 1.933 0.004 -0.002 -0.007
H21 1.398 0.631 1.215 -0.003 0.001 0.000
H22 -2.258 0.979 0.749 0.010 -0.008 0.002
H23 -3.532 2.551 -0.870 4.208 -0.572 -0.030
H24 0.522 3.423 -2.525 -0.016 -0.003 0.004
H25 1.583 1.874 -0.911 0.002 0.002 -0.002

**CS(=O)(=O)C[C@@H](O)[C@H](O)c1ccco1**

atom x y z Fx Fy Fz
C1 -2.594 0.001 1.498 0.031 -0.003 0.021
S2 -1.902 -1.606 1.260 0.015 -0.003 0.041
O3 -1.309 -2.013 2.512 -0.024 0.010 -0.040
O4 -2.894 -2.432 0.644 0.005 0.002 0.002
C5 -0.582 -1.343 0.103 0.014 0.020 -0.024
C6 0.652 -0.736 0.759 -0.075 0.091 0.063
O7 1.295 -1.673 1.598 0.027 0.007 -0.021
C8 1.707 -0.325 -0.270 -0.759 2.617 1.854
O9 2.859 0.115 0.410 0.091 0.015 0.109
C10 1.251 0.797 -1.134 -0.028 0.127 0.016
C11 1.448 2.137 -1.079 -0.008 -0.048 0.010
C12 0.742 2.690 -2.197 -0.004 0.025 -0.008
C13 0.172 1.644 -2.840 0.009 0.013 0.009
O14 0.472 0.474 -2.207 0.018 -0.027 0.021
H15 -1.828 0.682 1.862 -0.015 -0.011 -0.008
H16 -3.023 0.344 0.562 -0.004 0.007 -0.016
H17 -3.370 -0.126 2.249 -0.008 -0.001 0.005
H18 -0.977 -0.726 -0.704 0.003 -0.012 0.014
H19 -0.353 -2.334 -0.291 -0.007 -0.006 0.006
H20 0.384 0.165 1.324 -0.005 -0.022 0.003
H21 0.648 -1.960 2.256 -0.015 -0.013 0.012
H22 1.909 -1.128 -0.848 0.750 -2.816 -2.009
H23 2.991 -0.508 1.134 0.005 0.039 -0.038
H24 2.043 2.650 -0.345 -0.004 0.001 -0.008
H25 0.678 3.724 -2.485 0.000 -0.010 0.002
H26 -0.437 1.557 -3.719 -0.010 -0.001 -0.016